**Computed reaction enthalpies from bond strengths (gas phase, 298.15 K, bond dissociation enthalpies in kJ/mol, ±2 kJ/mol)**

O=C(CO)C(O)CO + N → NO + O=C(CO)CCO
Broken: O-C in O=C(CO)C(O)CO 380, N-H in N 449
Formed: O-N in NO 266, C-H in O=C(CO)CCO 396
ΔH = 829 - 662 = 167 kJ/mol

C=CC(C=O)C(C)=O + S → C=CC(S)C=O + CC=O
Broken: C-C in C=CC(C=O)C(C)=O 254, S-H in S 380
Formed: C-S in C=CC(S)C=O 225, C-H in CC=O 373
ΔH = 634 - 598 = 36 kJ/mol

N#CCN=CCCN + Cl → N#CCN=CCCl + CN
Broken: C-C in N#CCN=CCCN 307, Cl-H in Cl 431
Formed: C-Cl in N#CCN=CCCl 300, C-H in CN 388
ΔH = 738 - 688 = 50 kJ/mol